# Conformers (calculated, gas phase, atoms numbered as in the SMILES, hydrogens last, machine-learned potential, ±0.1 kcal/mol)

## C[C@H](c1ccc2cn[nH]c2c1)N1CC[C@@H]2CCCS[C@H]2C1

conformer: shape, ΔE (kcal/mol)
1: C1-C2-C3-C4 -72°; C1-C2-N12-C13 -176°; C2 on N12 equatorial; C16 on C15 equatorial; S19 on C20 equatorial; C14 on C15 equatorial; C21 on C20 equatorial, 0.00
2: C1-C2-C3-C4 97°; C1-C2-N12-C13 -173°; C2 on N12 equatorial; C16 on C15 equatorial; S19 on C20 equatorial; C14 on C15 equatorial; C21 on C20 equatorial, 0.04
3: C1-C2-C3-C4 -47°; C1-C2-N12-C13 67°; C2 on N12 equatorial; C16 on C15 equatorial; S19 on C20 equatorial; C14 on C15 equatorial; C21 on C20 equatorial, 1.04
4: C1-C2-C3-C4 141°; C1-C2-N12-C13 70°; C2 on N12 equatorial; C16 on C15 equatorial; S19 on C20 equatorial; C14 on C15 equatorial; C21 on C20 equatorial, 1.21

## C[C@H](c1ccc2cn[nH]c2c1)N1CC[C@@H]2CCCS[C@@H]2C1

1: C1-C2-C3-C4 94°; C1-C2-N12-C13 -172°; C2 on N12 equatorial; C16 on C15 equatorial; S19 on C20 axial; C14 on C15 axial; C21 on C20 equatorial, 0.00
2: C1-C2-C3-C4 -75°; C1-C2-N12-C13 -176°; C2 on N12 equatorial; C16 on C15 equatorial; S19 on C20 axial; C14 on C15 axial; C21 on C20 equatorial, 0.25
3: C1-C2-C3-C4 -176°; C1-C2-N12-C13 -68°; C2 on N12 equatorial; C16 on C15 equatorial; S19 on C20 axial; C14 on C15 axial; C21 on C20 equatorial, 1.02
4: C1-C2-C3-C4 -47°; C1-C2-N12-C13 66°; C2 on N12 equatorial; C16 on C15 equatorial; S19 on C20 axial; C14 on C15 axial; C21 on C20 equatorial, 1.52
5: C1-C2-C3-C4 -68°; C1-C2-N12-C13 -52°; C2 on N12 axial; C16 on C15 equatorial; S19 on C20 axial; C14 on C15 axial; C21 on C20 equatorial, 2.66

## C[C@H](c1ccc2n[nH]nc2n1)c1c[nH]cc1S(=O)(=O)C1CCCC1

1: C1-C2-C3-C4 150°; C1-C2-C12-C13 55°; C15-C16-S17-O18 152°; C16-S17-C20-C21 57°, 0.00
2: C1-C2-C3-C4 151°; C1-C2-C12-C13 53°; C15-C16-S17-O18 155°; C16-S17-C20-C21 178°, 0.16
3: C1-C2-C3-C4 -71°; C1-C2-C12-C13 30°; C15-C16-S17-O18 7°; C16-S17-C20-C21 -170°, 0.45
4: C1-C2-C3-C4 -71°; C1-C2-C12-C13 -5°; C15-C16-S17-O18 -12°; C16-S17-C20-C21 57°, 0.51

## C[C@H](c1ccc2ncncc2n1)[C@H]1C[C@H]2CCO[C@H]2C1

1: C1-C2-C3-C4 123°; C1-C2-C13-C14 -180°, 0.00
2: C1-C2-C3-C4 -60°; C1-C2-C13-C14 180°, 0.27
3: C1-C2-C3-C4 122°; C1-C2-C13-C14 -177°, 0.56
4: C1-C2-C3-C4 140°; C1-C2-C13-C14 61°, 0.76

## C[C@H](c1ccc2ncncc2n1)[C@H]1C[C@H]2CCO[C@@H]2C1

1: C1-C2-C3-C4 110°; C1-C2-C13-C14 172°, 0.00
2: C1-C2-C3-C4 138°; C1-C2-C13-C14 57°, 0.09
3: C1-C2-C3-C4 -61°; C1-C2-C13-C14 173°, 0.15
4: C1-C2-C3-C4 153°; C1-C2-C13-C14 -67°, 0.69
5: C1-C2-C3-C4 -34°; C1-C2-C13-C14 63°, 0.81

## C[C@H](c1ccc2ncncc2n1)[C@H]1C[C@@H]2CCO[C@H]2C1

1: C1-C2-C3-C4 105°; C1-C2-C13-C14 -179°, 0.00
2: C1-C2-C3-C4 -63°; C1-C2-C13-C14 -178°, 0.19
3: C1-C2-C3-C4 137°; C1-C2-C13-C14 67°, 0.38
4: C1-C2-C3-C4 -35°; C1-C2-C13-C14 72°, 1.29